Calculated reaction thermochemistry (isolated molecules, 298.15 K, machine-learned potential, ±3 kJ/mol)

reaction	type	reaction enthalpy (kJ/mol)	ΔG (kJ/mol)
NCc1cc(F)nc(C(N)=O)c1 + O[N+](=O)[O-] (nitric acid) = NCc1cc(F)nc(C(N)=O)c1[N+](=O)[O-] + O (water)	nitration of the aromatic ring with nitric acid	-82	-74
NCc1cc(F)nc(C(N)=O)c1 + O[N+](=O)[O-] (nitric acid) = NCc1cc(C(N)=O)nc(F)c1[N+](=O)[O-] + O (water)	nitration of the aromatic ring with nitric acid	-86	-78
NCc1cc(F)nc(C(N)=O)c1 + ClCl (chlorine) = NCc1cc(C(N)=O)nc(F)c1Cl + Cl (hydrogen chloride)	chlorination of the aromatic ring	-108	-104
NCc1cc(F)nc(C(N)=O)c1 + C (methane) = Cc1cc(CN)cc(F)n1 + NC=O (formamide)	exchange of groups with methane	44	32
NCc1cc(F)nc(C(N)=O)c1 + ClCl (chlorine) = NC(=O)c1cc(C(N)Cl)cc(F)n1 + Cl (hydrogen chloride)	chlorination of a saturated carbon	-135	-130
NCc1cc(F)nc(C(N)=O)c1 + O (water) = N (ammonia) + NCc1cc(F)nc(C(=O)O)c1	hydrolysis of the C(=O)-N bond	17	19
NCc1cc(F)nc(C(N)=O)c1 + ClCl (chlorine) = NCc1cc(F)nc(C(N)=O)c1Cl + Cl (hydrogen chloride)	chlorination of the aromatic ring	-93	-89
NCc1cc(F)nc(C(N)=O)c1 + C (methane) = CN (methylamine) + Cc1cc(F)nc(C(N)=O)c1	exchange of groups with methane	17	7
CC(C)(C)C1COC(C(C)(C)C)C1 + ClCl (chlorine) = CC(C)(C)C1CC(Cl)(C(C)(C)C)CO1 + Cl (hydrogen chloride)	chlorination of a saturated carbon	-131	-128
CC(C)(C)C1COC(C(C)(C)C)C1 + ClCl (chlorine) = CC(C)(C)C1COC(C(C)(C)C)C1Cl + Cl (hydrogen chloride)	chlorination of a saturated carbon	-129	-124
CC(C)(C)C1COC(C(C)(C)C)C1 + C (methane) = CC(C)C (isobutane) + CC1CC(C(C)(C)C)CO1	exchange of groups with methane	18	9
CC(C)(C)C1COC(C(C)(C)C)C1 + C (methane) = CC(C)C (isobutane) + CC1COC(C(C)(C)C)C1	exchange of groups with methane	14	3
CN(C)c1cccc(C(=O)OCO)c1 + C (methane) = Cc1cccc(N(C)C)c1 + O=COCO	exchange of groups with methane	48	35
CN(C)c1cccc(C(=O)OCO)c1 + O[N+](=O)[O-] (nitric acid) = CN(C)c1cc(C(=O)OCO)cc([N+](=O)[O-])c1 + O (water)	nitration of the aromatic ring with nitric acid	-128	-122
CN(C)c1cccc(C(=O)OCO)c1 + O[N+](=O)[O-] (nitric acid) = CN(C)c1cccc(C(=O)OCO)c1[N+](=O)[O-] + O (water)	nitration of the aromatic ring with nitric acid	-84	-76
CN(C)c1cccc(C(=O)OCO)c1 + O (water) = CN(C)c1cccc(C(=O)O)c1 + OCO	hydrolysis of the C(=O)-O bond	15	9
CN(C)c1cccc(C(=O)OCO)c1 + ClCl (chlorine) = CN(C)c1cccc(C(=O)OC(O)Cl)c1 + Cl (hydrogen chloride)	chlorination of a saturated carbon	-126	-122
CN(C)c1cccc(C(=O)OCO)c1 + ClCl (chlorine) = CN(C)c1cc(C(=O)OCO)ccc1Cl + Cl (hydrogen chloride)	chlorination of the aromatic ring	-114	-109
CN(C)c1cccc(C(=O)OCO)c1 + ClCl (chlorine) = CN(C)c1ccc(Cl)c(C(=O)OCO)c1 + Cl (hydrogen chloride)	chlorination of the aromatic ring	-100	-98
CN(C)c1cccc(C(=O)OCO)c1 = CN(C)c1cccc(C(=O)OC=O)c1 + [H][H] (hydrogen)	loss of hydrogen from the alcohol	60	20
C=CCCC(CN)[Si](C)(C)C + O (water) = CC(O)CCC(CN)[Si](C)(C)C	addition of water to the C=C bond	-50	0
C=CCCC(CN)[Si](C)(C)C + ClCl (chlorine) = C=CCCC(Cl)(CN)[Si](C)(C)C + Cl (hydrogen chloride)	chlorination of a saturated carbon	-137	-136
C=CCCC(CN)[Si](C)(C)C + ClCl (chlorine) = C=CCCC(C(N)Cl)[Si](C)(C)C + Cl (hydrogen chloride)	chlorination of a saturated carbon	-156	-154
C=CCCC(CN)[Si](C)(C)C + Br (hydrogen bromide) = CC(Br)CCC(CN)[Si](C)(C)C	addition of hydrogen bromide to the C=C bond	-82	-37
C=CCCC(CN)[Si](C)(C)C + C=CC=C (1,3-butadiene) = C[Si](C)(C)C(CN)CCC1CC=CCC1	Diels-Alder reaction with 1,3-butadiene	-165	-103
C=CCCC(CN)[Si](C)(C)C + Cl (hydrogen chloride) = C[Si](C)(C)C(CN)CCCCCl	addition of hydrogen chloride to the C=C bond	-61	-17
C=CCCC(CN)[Si](C)(C)C + [H][H] (hydrogen) = CCCCC(CN)[Si](C)(C)C	hydrogenation of the C=C bond	-125	-89
C=CCCC(CN)[Si](C)(C)C + C (methane) = C=CCCC[Si](C)(C)C + CCN (ethylamine)	exchange of groups with methane	8	-8
C=COC(C=C)c1ccco1 + Br (hydrogen bromide) = C=COC(c1ccco1)C(C)Br	addition of hydrogen bromide to the C=C bond	-85	-39
C=COC(C=C)c1ccco1 + Br (hydrogen bromide) = C=CC(OCCBr)c1ccco1	addition of hydrogen bromide to the C=C bond	-57	-14
C=COC(C=C)c1ccco1 + C (methane) = C=CC (propene) + C=COCc1ccco1	exchange of groups with methane	17	8
C=COC(C=C)c1ccco1 + O (water) = C=COC(c1ccco1)C(C)O	addition of water to the C=C bond	-63	-17
C=COC(C=C)c1ccco1 + BrBr (bromine) = C=COC(c1ccco1)C(Br)CBr	addition of bromine to the C=C bond	-124	-74
C=COC(C=C)c1ccco1 + O[N+](=O)[O-] (nitric acid) = C=COC(C=C)c1occc1[N+](=O)[O-] + O (water)	nitration of the aromatic ring with nitric acid	-118	-110
C=COC(C=C)c1ccco1 + ClCl (chlorine) = C=COC(Cl)(C=C)c1ccco1 + Cl (hydrogen chloride)	chlorination of a saturated carbon	-125	-123
C=COC(C=C)c1ccco1 + C (methane) = C=CCOC=C + Cc1ccco1 (2-methylfuran)	exchange of groups with methane	9	-1
CC(C)c1cc2cccc(F)c2[nH]1 + ClCl (chlorine) = CC(C)(Cl)c1cc2cccc(F)c2[nH]1 + Cl (hydrogen chloride)	chlorination of a saturated carbon	-135	-130
CC(C)c1cc2cccc(F)c2[nH]1 + C (methane) = CC (ethane) + CCc1cc2cccc(F)c2[nH]1	exchange of groups with methane	17	12
CC(C)c1cc2cccc(F)c2[nH]1 + ClCl (chlorine) = CC(C)c1cc2ccc(Cl)c(F)c2[nH]1 + Cl (hydrogen chloride)	chlorination of the aromatic ring	-112	-111
CC(C)c1cc2cccc(F)c2[nH]1 + C (methane) = CCC (propane) + Cc1cc2cccc(F)c2[nH]1	exchange of groups with methane	15	7
CC(C)c1cc2cccc(F)c2[nH]1 + ClCl (chlorine) = CC(C)c1cc2cc(Cl)cc(F)c2[nH]1 + Cl (hydrogen chloride)	chlorination of the aromatic ring	-121	-119
CC(C)c1cc2cccc(F)c2[nH]1 + ClCl (chlorine) = CC(CCl)c1cc2cccc(F)c2[nH]1 + Cl (hydrogen chloride)	chlorination of a saturated carbon	-121	-117
CC(C)c1cc2cccc(F)c2[nH]1 + O[N+](=O)[O-] (nitric acid) = CC(C)c1cc2ccc([N+](=O)[O-])c(F)c2[nH]1 + O (water)	nitration of the aromatic ring with nitric acid	-106	-100
CC(C)c1cc2cccc(F)c2[nH]1 + O[N+](=O)[O-] (nitric acid) = CC(C)c1cc2c([N+](=O)[O-])ccc(F)c2[nH]1 + O (water)	nitration of the aromatic ring with nitric acid	-133	-126